## Geometry, calculated (gas phase, Å, at the energy minimum)

18
C6H9F3
H -0.2247 1.5296 -0.2212
H 2.1372 -0.5410 1.7999
H -2.4490 0.5320 0.2751
H -0.7779 0.9678 -2.5985
C 0.4941 -0.4296 0.4140
H 2.4900 0.3670 0.3086
H -0.7989 0.0945 2.0910
F 1.4178 1.3297 1.7065
C -0.3327 0.4861 -0.5159
C -0.0950 0.3761 -1.9894
F 1.1773 0.7730 -2.2811
H -1.9582 -0.9713 -0.5382
H -0.9733 -1.6210 1.6564
C -0.7754 -0.6234 1.2735
H 0.7576 -1.3522 -0.1055
C 1.7280 0.1396 1.0530
F -0.1994 -0.9197 -2.4002
C -1.6174 -0.1371 0.0720

Structure: FC[C@H]1CC[C@@H]1C(F)F

44
C16H22N4OS
C -1.4015 -0.5081 3.9409
H 0.0531 -0.9436 1.6999
N -0.1850 0.4917 -6.5659
S 1.2781 -1.2050 4.1961
H -2.2695 -3.2608 -4.1280
H -1.6091 -1.4864 3.4967
H -1.8680 -2.7504 -1.7274
H 1.4595 2.5525 0.1475
H -0.5172 -1.3892 5.7065
H 1.2110 2.5679 1.8805
O 0.4041 1.5560 -7.2534
C 1.4511 1.9223 1.0344
H -2.0936 1.1772 1.1788
N -0.3550 -0.0728 -3.0839
H -0.9981 -1.2970 -0.0222
H 0.4911 1.1253 -1.1645
N -2.3023 0.6111 1.9925
C -1.7327 -2.3675 -3.8407
C 1.3894 0.1143 2.9695
H 3.2380 0.9675 0.2866
H 2.5645 -0.8989 1.5083
C 0.1160 0.4870 -0.3731
C -1.2606 -1.4918 -4.8054
C -0.2702 -0.6486 4.9475
H -2.5774 -0.2985 1.6413
C -1.5110 -2.0852 -2.5015
C -0.0385 0.6387 -5.3068
H -1.4071 -1.6608 -5.8608
C 0.1584 0.0858 2.0553
H 1.4125 1.0558 3.5279
H -0.0876 0.3001 5.4561
H 0.2279 1.3358 -8.1706
H 0.4815 1.4961 -4.8906
C -0.5792 -0.6109 -0.7443
H -2.3086 -0.1827 4.4535
C 2.8093 1.2460 1.2492
C 2.6531 -0.0067 2.1313
C -1.1119 0.4845 2.8201
N 0.3855 0.9420 0.8889
H -0.9252 1.4698 3.2642
H 3.5248 -0.1437 2.7701
C -0.8146 -0.9226 -2.1483
C -0.5761 -0.3561 -4.3697
H 3.4912 1.9600 1.7136

Structure: N[C@H]1CCS[C@H]2CCCN(/C=C/c3cccc(/C=N/O)n3)[C@H]12

44
C16H22N4OS
H 1.0467 -1.1608 -1.5465
C -2.4539 1.7907 -3.3302
S -1.2731 -2.0532 1.7818
H -0.5306 0.1037 2.1291
C 0.4528 -0.4349 0.3404
C -2.5591 1.9079 -0.9470
C 0.9104 -1.6031 -0.5571
H 2.5697 -2.7167 -0.9409
H 0.3278 -3.7421 1.1484
C -3.2193 1.8833 -2.1744
H -1.1091 2.0980 0.8378
C 1.7499 1.3129 -0.7804
N -2.9063 2.1706 1.5068
H 1.5163 2.0844 -2.6789
C 0.0107 -0.7748 1.7681
C -1.0755 1.7158 -3.2284
C -0.4729 1.7204 -1.9610
N -1.2213 1.8293 -0.8503
N 1.4434 0.6499 0.3768
H 1.4869 1.0671 3.1013
N 2.2212 -2.1416 -0.1841
H -2.9300 1.7754 -4.3005
H 3.2374 -0.2694 0.9945
O -1.5517 2.2029 1.7164
H 0.1628 -3.4492 -1.3507
H 3.0886 1.4671 1.3289
C -0.5396 -3.2766 0.6762
H -1.0856 -2.2252 -1.1033
C -3.3248 2.0327 0.2951
H -0.4556 1.6425 -4.1105
H -4.4039 2.0225 0.2116
H 2.9162 0.0732 3.3830
C 2.0566 0.2138 2.7265
H -4.2969 1.9446 -2.2125
H 1.7340 -1.9075 2.4617
H -0.4377 -0.0398 -0.1424
H 2.1498 -2.7491 0.6219
C 1.1607 -1.0192 2.7344
H 0.7544 -1.1945 3.7301
C 2.5562 0.5174 1.3261
H 2.8025 1.5652 -0.8641
C -0.1856 -2.6674 -0.6696
H -1.2962 -4.0523 0.5678
C 0.9735 1.6862 -1.8322

Structure: N[C@H]1CCS[C@H]2CCCN(/C=C\c3cccc(/C=N\O)n3)[C@@H]12